Calculated reaction enthalpies from bond strengths (gas phase, 298.15 K, bond dissociation enthalpies in kJ/mol, machine-learned potential, ±2 kJ/mol):

C=CCCCC(Cl)C(N)=O + C → C=CCC + CCC(Cl)C(N)=O: ΔH 12.0 kJ/mol
  broken: C-C in C=CCCCC(Cl)C(N)=O 315.3, C-H in C 438.0
  formed: C-C in C=CCC 313.6, C-H in CCC(Cl)C(N)=O 427.7